Conformers (calculated, gas phase, atoms numbered as in the SMILES, hydrogens last, ±0.4 kJ/mol):

CC(=O)c1cccc(CC(F)(F)F)c1:

conformer: shape, energy above the lowest (kJ/mol)
1: C1-C2-C4-C5 -2°; C7-C8-C9-C10 81°; C8-C9-C10-F11 59°, 0.0
2: C1-C2-C4-C5 177°; C7-C8-C9-C10 -91°; C8-C9-C10-F11 180°, 0.1
3: C1-C2-C4-C5 0°; C7-C8-C9-C10 0°; C8-C9-C10-F11 -180°, 7.8

CC(=O)c1cccc(Cc2ccco2)c1:

1: C1-C2-C4-C5 1°; C7-C8-C9-C10 -81°; C8-C9-C10-C11 -6°, 0.0
2: C1-C2-C4-C5 -180°; C7-C8-C9-C10 133°; C8-C9-C10-C11 112°, 0.5
3: C1-C2-C4-C5 3°; C7-C8-C9-C10 -32°; C8-C9-C10-C11 115°, 0.9
4: C1-C2-C4-C5 3°; C7-C8-C9-C10 -87°; C8-C9-C10-C11 -109°, 1.2
5: C1-C2-C4-C5 178°; C7-C8-C9-C10 93°; C8-C9-C10-C11 112°, 1.8

CC(C)(C)Cc1cccc(C(N)=O)c1:

1: C1-C2-C5-C6 -180°; C2-C5-C6-C7 90°; C9-C10-C11-N12 22°; C10-C11-N12-H29 22°, 0.0
2: C1-C2-C5-C6 -61°; C2-C5-C6-C7 90°; C9-C10-C11-N12 -19°; C10-C11-N12-H29 -22°, 0.2
3: C1-C2-C5-C6 61°; C2-C5-C6-C7 91°; C9-C10-C11-N12 -160°; C10-C11-N12-H29 22°, 0.5

CC(C)(C)Cc1cccc([C@@H]2CO2)c1:

1: C1-C2-C5-C6 60°; C2-C5-C6-C7 -92°; C9-C10-C11-C12 -134°, 0.0
2: C1-C2-C5-C6 62°; C2-C5-C6-C7 -88°; C9-C10-C11-C12 -130°, 0.0
3: C1-C2-C5-C6 62°; C2-C5-C6-C7 90°; C9-C10-C11-C12 48°, 0.4
4: C1-C2-C5-C6 -180°; C2-C5-C6-C7 -88°; C9-C10-C11-C12 50°, 0.5

CC(C)(C)Cc1cccc(C=O)c1:

1: C1-C2-C5-C6 180°; C2-C5-C6-C7 90°; C9-C10-C11-O12 -180°, 0.0
2: C1-C2-C5-C6 -61°; C2-C5-C6-C7 90°; C9-C10-C11-O12 0°, 0.4

CC(C)(C)Cc1cccc(C=[N+]=[N-])c1:

1: C1-C2-C5-C6 -179°; C2-C5-C6-C7 90°; C9-C10-C11-N12 -179°, 0.0
2: C1-C2-C5-C6 61°; C2-C5-C6-C7 -90°; C9-C10-C11-N12 0°, 0.3